**Effects of one substituent (calculated, isolated molecules, 298.15 K, ±0.02 eV)**

Bond dissociation enthalpy

| substituent | molecule | product | bond dissociation enthalpy (eV) |
| --- | --- | --- | --- |
| tert-butyl | CCC(C)C(C)(C)C | [CH3] + [CH2]C(C)C(C)(C)C | 3.801 |
| allyl | C=CCC(C)CC | [CH2]C(C)CC=C + [CH3] | 3.866 |
| formyl | CCC(C)C=O | [CH3] + [CH2]C(C)C=O | 3.881 |
| amino | CCC(C)N | [CH3] + [CH2]C(C)N | 3.901 |
| vinyl | C=CC(C)CC | [CH2]C(C)C=C + [CH3] | 3.901 |
| 4-nitrophenyl | CCC(C)c1ccc([N+](=O)[O-])cc1 | [CH3] + [CH2]C(C)c1ccc([N+](=O)[O-])cc1 | 3.907 |
| 2-furyl | CCC(C)c1ccco1 | [CH3] + [CH2]C(C)c1ccco1 | 3.947 |
| nitro | CCC(C)[N+](=O)[O-] | [CH3] + [CH2]C(C)[N+](=O)[O-] | 3.975 |

| substituent | molecule | product | bond dissociation enthalpy (eV) |
| --- | --- | --- | --- |
| amino | NC(CCl)CC=O | N[CH]CCl + [CH2]C=O | 3.224 |
| formyl | O=CCC(C=O)CCl | [CH2]C=O + O=C[CH]CCl | 3.263 |
| cyano | N#CC(CCl)CC=O | N#C[CH]CCl + [CH2]C=O | 3.281 |
| nitro | O=CCC(CCl)[N+](=O)[O-] | [CH2]C=O + O=[N+]([O-])[CH]CCl | 3.540 |
| propargyl | C#CCC(CCl)CC=O | C#CC[CH]CCl + [CH2]C=O | 3.580 |
| H | O=CCCCCl | [CH2]C=O + [CH2]CCl | 3.614 |

Proton affinity

| substituent | molecule | product | proton affinity (eV) |
| --- | --- | --- | --- |
| 4-nitrophenyl | O=[N+]([O-])c1ccc(CSSCc2cccs2)cc1 | O=[N+]([O-])c1ccc(CS[SH+]Cc2cccs2)cc1 | 8.418 |
| hydroxymethyl | OCCSSCc1cccs1 | OCCS[SH+]Cc1cccs1 | 8.433 |
| H | CSSCc1cccs1 | CS[SH+]Cc1cccs1 | 8.468 |
| formyl | O=CCSSCc1cccs1 | O=CCS[SH+]Cc1cccs1 | 8.575 |
| isopropyl | CC(C)CSSCc1cccs1 | CC(C)CS[SH+]Cc1cccs1 | 8.599 |
| phenoxy | c1ccc(OCSSCc2cccs2)cc1 | c1ccc(OCS[SH+]Cc2cccs2)cc1 | 8.608 |
| trimethylsilyl | C[Si](C)(C)CSSCc1cccs1 | C[Si](C)(C)CS[SH+]Cc1cccs1 | 8.683 |
| 4-methoxyphenyl | COc1ccc(CSSCc2cccs2)cc1 | COc1ccc(CS[SH+]Cc2cccs2)cc1 | 8.781 |